# Isomers of C7H8N6O2S2 (calculated, gas phase, 298.15 K, ±1.1 kJ/mol)

isomer	ΔH relative to the lowest isomer listed (kJ/mol)
OCCc1ncnn1/C(=N/O)Sc1cnns1	0
OCCc1ncnn1/C(=N\O)Sc1cnns1	1